# Geometry and vibrations (computed, isolated molecules, Å, at the energy minimum)

## N[C@H]1[C@H](B(O)O)[C@@H](S)[C@@](Cl)(CCO)O[C@@H]1S, C7H15BClNO4S2

31
C7H15BClNO4S2
N 1.2408 1.5942 1.9459
C 0.8577 1.2736 0.5784
C 1.2581 -0.1774 0.2701
B 2.8409 -0.3022 0.2538
O 3.5668 -0.9770 1.1891
O 3.5071 0.3829 -0.7132
C 0.6752 -0.6062 -1.0821
S 1.1437 -2.3386 -1.3504
C -0.8354 -0.3472 -1.1414
Cl -1.3536 -0.5134 -2.8532
C -1.6895 -1.2649 -0.2799
C -3.1367 -0.8276 -0.1933
O -3.7857 -1.7717 0.6498
O -1.0673 1.0231 -0.8576
C -0.6500 1.4207 0.4405
S -1.2387 3.1025 0.7023
H 2.2454 1.5408 2.0587
H 0.9669 2.5449 2.1628
H 1.3150 1.9257 -0.1778
H 0.8374 -0.8029 1.0651
H 3.0266 -1.4317 1.8356
H 4.4568 0.2566 -0.6591
H 1.1323 -0.0029 -1.8659
H 0.8109 -2.3916 -2.6448
H -1.2749 -1.3062 0.7294
H -1.6353 -2.2742 -0.6802
H -3.2114 0.1802 0.2211
H -3.5836 -0.8167 -1.1891
H -4.7146 -1.5432 0.6965
H -1.1410 0.8308 1.2218
H -0.5640 3.6195 -0.3331

Vibrational wavenumbers, cm⁻¹: 31, 51, 59, 71, 92, 107, 111, 141, 170, 177, 204, 230, 235, 249, 251, 257, 278, 296, 308, 315, 339, 375, 399, 459, 475, 490, 510, 532, 564, 589, 609, 685, 715, 762, 805, 822, 856, 882, 893, 912, 968, 1010, 1023, 1029, 1043, 1058, 1066, 1080, 1095, 1119, 1135, 1143, 1165, 1199, 1220, 1237, 1257, 1275, 1292, 1298, 1324, 1334, 1351, 1361, 1380, 1388, 1415, 1447, 1466, 1493, 1538, 1657, 2693, 2709, 2980, 3022, 3029, 3033, 3061, 3076, 3089, 3133, 3492, 3576, 3855, 3861, 3887
Zero-point energy: 626 kJ/mol
Entropy at 298.15 K (vibrations below 60 cm^-1 counted as 60): 584.2 J/(mol K)
Rotational constants (GHz): 0.419, 0.328, 0.239

## N[C@H]1[C@H]2CCCC[C@H]2CO[C@H]1Sc1coc(S(N)(=O)=O)c1, C13H20N2O4S2

41
C13H20N2O4S2
N 0.4245 2.3974 -2.1112
C 0.5803 2.2329 -0.6738
C -0.6990 2.6417 0.0685
C -1.9951 2.0693 -0.5094
C -3.2003 2.5231 0.3071
C -3.0614 2.0888 1.7610
C -1.7803 2.6550 2.3657
C -0.5303 2.3074 1.5574
C -0.1259 0.8515 1.7101
O 1.1080 0.5974 1.0388
C 1.0538 0.8102 -0.3484
S 0.0960 -0.4649 -1.2473
C 1.1042 -1.8503 -0.8956
C 1.9997 -2.0640 0.1105
O 2.5851 -3.2880 -0.0195
C 2.0292 -3.8564 -1.1126
S 2.5766 -5.4365 -1.5915
N 2.1035 -6.3948 -0.3547
O 4.0000 -5.4414 -1.5911
O 1.8058 -5.7586 -2.7458
C 1.1219 -3.0385 -1.6992
H 1.2652 2.1206 -2.6021
H 0.2579 3.3712 -2.3313
H 1.3822 2.8592 -0.2569
H -0.7695 3.7342 -0.0169
H -2.0922 2.3749 -1.5501
H -1.9637 0.9781 -0.5138
H -4.1160 2.1189 -0.1257
H -3.2825 3.6140 0.2642
H -3.0519 0.9965 1.8103
H -3.9205 2.4207 2.3456
H -1.8686 3.7445 2.4054
H -1.6565 2.3139 3.3963
H 0.3060 2.8971 1.9457
H -0.8911 0.1712 1.3260
H 0.0607 0.6077 2.7545
H 2.0825 0.6841 -0.6907
H 2.3087 -1.4700 0.9490
H 1.3168 -6.9785 -0.5941
H 2.8801 -6.8912 0.0544
H 0.5556 -3.2482 -2.5888

Vibrational wavenumbers, cm⁻¹: 16, 26, 53, 58, 88, 106, 115, 132, 159, 164, 200, 202, 217, 240, 253, 269, 303, 325, 339, 362, 370, 391, 422, 424, 436, 464, 490, 502, 515, 526, 546, 596, 605, 618, 624, 643, 663, 769, 801, 805, 836, 853, 856, 873, 881, 892, 928, 947, 951, 955, 962, 989, 1006, 1030, 1065, 1071, 1086, 1089, 1096, 1114, 1119, 1133, 1142, 1167, 1177, 1195, 1211, 1232, 1243, 1258, 1263, 1276, 1300, 1304, 1320, 1342, 1342, 1356, 1364, 1372, 1376, 1390, 1394, 1402, 1404, 1425, 1427, 1434, 1488, 1495, 1497, 1506, 1514, 1517, 1587, 1603, 1656, 2951, 2981, 3013, 3014, 3025, 3028, 3037, 3053, 3057, 3063, 3077, 3081, 3104, 3108, 3275, 3304, 3494, 3549, 3582, 3670
Zero-point energy: 885 kJ/mol
Entropy at 298.15 K (vibrations below 60 cm^-1 counted as 60): 608.7 J/(mol K)
Rotational constants (GHz): 0.711, 0.105, 0.103

## N[C@H]1[C@H]2CCCC[C@@H]2CO[C@@H]1Sc1coc(S(N)(=O)=O)c1, C13H20N2O4S2

41
C13H20N2O4S2
N -0.9554 -0.1886 2.8883
C 0.2174 -0.0597 2.0268
C 0.7385 -1.4347 1.6032
C 1.0996 -2.3321 2.7792
C 1.6224 -3.6791 2.2903
C 0.6138 -4.3595 1.3694
C 0.2462 -3.4570 0.1955
C -0.2790 -2.1111 0.6823
C -0.6003 -1.1910 -0.4810
O -1.0303 0.1028 -0.0510
C -0.1047 0.7658 0.7744
S 1.4518 1.2209 -0.0891
C 0.8156 2.4446 -1.1633
C 1.2032 3.7492 -1.1927
O 0.5751 4.4201 -2.1882
C -0.2411 3.5176 -2.7902
S -1.1992 4.0540 -4.1407
N -2.2451 5.1145 -3.4677
O -0.3621 4.8030 -5.0144
O -1.9186 2.8991 -4.5614
C -0.1409 2.2913 -2.2224
H -1.7735 -0.3890 2.3261
H -1.1366 0.6868 3.3609
H 0.9925 0.4565 2.5966
H 1.6490 -1.2693 1.0111
H 1.8456 -1.8361 3.4048
H 0.2120 -2.4761 3.3978
H 2.5590 -3.5287 1.7445
H 1.8518 -4.3239 3.1396
H -0.2908 -4.5934 1.9380
H 1.0128 -5.3065 1.0034
H -0.4974 -3.9414 -0.4415
H 1.1344 -3.2873 -0.4228
H -1.1973 -2.2879 1.2545
H 0.2828 -1.0833 -1.1198
H -1.4205 -1.5785 -1.0828
H -0.5842 1.7041 1.0506
H 1.9027 4.3123 -0.6026
H -3.1803 4.7441 -3.3954
H -2.1913 6.0225 -3.9034
H -0.6777 1.4048 -2.5066

Vibrational wavenumbers, cm⁻¹: 13, 22, 31, 54, 80, 95, 108, 129, 159, 172, 207, 224, 245, 256, 264, 288, 303, 317, 332, 339, 370, 386, 399, 402, 442, 448, 467, 494, 505, 526, 550, 552, 610, 631, 644, 667, 741, 784, 793, 811, 839, 861, 862, 871, 890, 892, 909, 922, 946, 964, 973, 990, 1008, 1025, 1070, 1075, 1087, 1089, 1098, 1119, 1140, 1141, 1152, 1160, 1184, 1194, 1204, 1226, 1229, 1248, 1258, 1262, 1286, 1306, 1307, 1326, 1343, 1349, 1360, 1369, 1375, 1385, 1391, 1401, 1405, 1422, 1427, 1429, 1490, 1493, 1497, 1504, 1509, 1525, 1587, 1599, 1663, 2984, 3006, 3010, 3017, 3022, 3024, 3034, 3060, 3064, 3075, 3078, 3084, 3088, 3106, 3285, 3286, 3500, 3548, 3585, 3668
Zero-point energy: 885 kJ/mol
Entropy at 298.15 K (vibrations below 60 cm^-1 counted as 60): 609.0 J/(mol K)
Rotational constants (GHz): 0.687, 0.108, 0.103

## N[C@H]1C[C@@H](B(O)O)[C@@H]([C@H](N)c2nn[nH]c2OC(F)(F)F)N1, C8H14BF3N6O3

35
C8H14BF3N6O3
N -1.1011 3.3747 -0.2275
C -0.2518 2.7808 0.8249
C -1.1224 2.2117 1.9479
C -1.2996 0.7321 1.5663
B -2.4696 0.4464 0.5253
O -3.0807 -0.7823 0.6239
O -2.8951 1.3031 -0.4243
C 0.1070 0.4244 1.0206
C 0.2007 -0.8220 0.1389
N -0.2643 -2.0572 0.7622
C 1.6117 -1.0422 -0.3236
N 2.6388 -0.1834 -0.0599
N 3.7572 -0.6493 -0.5471
N 3.4664 -1.8118 -1.1352
C 2.1531 -2.0943 -1.0182
O 1.6607 -3.2744 -1.4907
C 0.9759 -3.1964 -2.6642
F -0.0631 -2.3801 -2.5899
F 1.7579 -2.7603 -3.6527
F 0.5591 -4.4081 -2.9545
N 0.4384 1.6341 0.2623
H -0.5435 3.4873 -1.0655
H -1.4230 4.2942 0.0530
H 0.4585 3.5204 1.2058
H -2.0594 2.7583 2.0512
H -0.5805 2.2858 2.8920
H -1.4865 0.1261 2.4537
H -3.7558 -0.8801 -0.0521
H -2.3452 2.1207 -0.4608
H 0.7912 0.2847 1.8707
H -0.4232 -0.6420 -0.7409
H -1.2554 -1.9878 0.9590
H 0.2201 -2.2090 1.6386
H 4.1853 -2.3570 -1.5788
H 1.4380 1.7530 0.1895

Vibrational wavenumbers, cm⁻¹: 17, 29, 42, 65, 73, 95, 109, 114, 143, 183, 195, 210, 238, 257, 299, 315, 338, 359, 366, 390, 397, 427, 447, 472, 490, 521, 530, 567, 580, 585, 629, 639, 662, 692, 717, 720, 739, 772, 809, 830, 842, 871, 880, 928, 930, 951, 1000, 1006, 1011, 1038, 1047, 1058, 1062, 1100, 1112, 1141, 1163, 1179, 1205, 1209, 1216, 1221, 1227, 1238, 1244, 1262, 1263, 1308, 1319, 1320, 1328, 1340, 1374, 1384, 1391, 1413, 1420, 1435, 1448, 1458, 1497, 1525, 1630, 1643, 1668, 2952, 3008, 3046, 3049, 3072, 3102, 3296, 3483, 3487, 3571, 3576, 3579, 3655, 3844
Zero-point energy: 706 kJ/mol
Entropy at 298.15 K (vibrations below 60 cm^-1 counted as 60): 590.2 J/(mol K)
Rotational constants (GHz): 0.501, 0.198, 0.168

## N[C@H]1C[C@H](B(O)O)c2nnoc21, C5H8BN3O3

20
C5H8BN3O3
N -1.3226 1.9170 -1.5650
C -0.1658 1.0400 -1.4190
C 0.4747 1.1699 -0.0020
C -0.0217 -0.0168 0.8949
B 1.0448 -0.5958 1.9091
O 1.1664 -1.9260 2.1688
O 1.8582 0.2782 2.5581
C -0.4569 -0.9642 -0.1703
N -0.8298 -2.2754 -0.2869
N -1.0889 -2.5519 -1.4848
O -0.8804 -1.3233 -2.2884
C -0.4900 -0.4263 -1.4031
H -1.7536 1.7902 -2.4720
H -2.0247 1.6841 -0.8725
H 0.5506 1.3033 -2.1942
H 0.2419 2.1421 0.4247
H 1.5570 1.1046 -0.1019
H -0.8880 0.3018 1.4872
H 0.5752 -2.4815 1.6540
H 2.4535 -0.1700 3.1632

Vibrational wavenumbers, cm⁻¹: 45, 65, 101, 134, 149, 253, 279, 315, 343, 401, 424, 457, 542, 558, 591, 613, 648, 669, 695, 735, 787, 858, 883, 905, 965, 989, 1010, 1034, 1068, 1098, 1137, 1170, 1227, 1235, 1260, 1288, 1328, 1340, 1393, 1400, 1411, 1433, 1447, 1493, 1646, 1662, 3002, 3075, 3100, 3137, 3490, 3579, 3827, 3850
Zero-point energy: 398 kJ/mol
Entropy at 298.15 K (vibrations below 60 cm^-1 counted as 60): 430.9 J/(mol K)
Rotational constants (GHz): 1.392, 0.802, 0.540